Calculated bond lengths and angles (isolated molecules, atoms numbered as in the SMILES, hydrogens last):

C=C[C@H](OC/C=C\SC)c1ccc(C#N)cc1:

| bond | length (Å) |
| --- | --- |
| C1=C2 | 1.331 |
| C2-C3 | 1.504 |
| C3-O4 | 1.422 |
| O4-C5 | 1.424 |
| C5-C6 | 1.496 |
| C6=C7 | 1.336 |
| C7-S8 | 1.751 |
| S8-C9 | 1.802 |
| C3-C10 | 1.509 |
| C10:C11 | 1.391 |
| C11:C12 | 1.389 |
| C12:C13 | 1.395 |
| C13-C14 | 1.434 |
| C14#N15 | 1.158 |
| C13:C16 | 1.398 |
| C16:C17 | 1.385 |
| C17:C10 | 1.395 |

| angle | value (degrees) |
| --- | --- |
| C1-C2-C3 | 125.8 |
| C2-C3-O4 | 106.0 |
| C2-C3-C10 | 113.4 |
| O4-C3-C10 | 112.9 |
| C3-O4-C5 | 113.7 |
| O4-C5-C6 | 113.2 |
| C5-C6-C7 | 125.3 |
| C6-C7-S8 | 125.0 |
| C7-S8-C9 | 98.7 |
| C3-C10-C11 | 120.3 |
| C3-C10-C17 | 120.2 |
| C11-C10-C17 | 119.5 |
| C10-C11-C12 | 120.6 |
| C11-C12-C13 | 119.5 |

Cc1ccc([C@H]2C=CCC[C@@H]2S(C)(=O)=O)cc1:

| bond | length (Å) |
| --- | --- |
| C1-C2 | 1.502 |
| C2:C3 | 1.397 |
| C3:C4 | 1.388 |
| C4:C5 | 1.396 |
| C5-C6 | 1.511 |
| C6-C7 | 1.511 |
| C7=C8 | 1.334 |
| C8-C9 | 1.499 |
| C9-C10 | 1.524 |
| C10-C11 | 1.528 |
| C11-S12 | 1.802 |
| S12-C13 | 1.768 |
| S12=O14 | 1.438 |
| S12=O15 | 1.437 |
| C5:C16 | 1.392 |
| C16:C17 | 1.392 |
| C17:C2 | 1.393 |
| C11-C6 | 1.535 |

| angle | value (degrees) |
| --- | --- |
| C1-C2-C3 | 120.7 |
| C1-C2-C17 | 121.2 |
| C3-C2-C17 | 118.1 |
| C2-C3-C4 | 121.0 |
| C3-C4-C5 | 120.7 |
| C4-C5-C6 | 120.8 |
| C4-C5-C16 | 118.5 |
| C6-C5-C16 | 120.8 |
| C5-C6-C7 | 110.7 |
| C5-C6-C11 | 113.0 |
| C7-C6-C11 | 109.4 |
| C6-C7-C8 | 124.4 |
| C7-C8-C9 | 123.1 |
| C8-C9-C10 | 111.7 |